## Conformers (calculated, gas phase, atoms numbered as in the SMILES, hydrogens last, ±0.1 kcal/mol)

### COCC[C@@H]1[C@@H](C)C[C@@](F)(C#N)CC[C@@H]1Cl

| conformer | shape | ΔE (kcal/mol) |
| --- | --- | --- |
| 1 | C1-O2-C3-C4 179°; O2-C3-C4-C5 -59°; C3-C4-C5-C6 -140° | 0.00 |
| 2 | C1-O2-C3-C4 178°; O2-C3-C4-C5 52°; C3-C4-C5-C6 177° | 0.16 |
| 3 | C1-O2-C3-C4 178°; O2-C3-C4-C5 48°; C3-C4-C5-C6 -177° | 0.63 |
| 4 | C1-O2-C3-C4 71°; O2-C3-C4-C5 48°; C3-C4-C5-C6 178° | 1.27 |
| 5 | C1-O2-C3-C4 178°; O2-C3-C4-C5 168°; C3-C4-C5-C6 179° | 1.95 |

### COCC[C@@H]1[C@@H](C)C[C@](F)(C#N)CC[C@@H]1Cl

| conformer | shape | ΔE (kcal/mol) |
| --- | --- | --- |
| 1 | C1-O2-C3-C4 178°; O2-C3-C4-C5 52°; C3-C4-C5-C6 178° | 0.00 |
| 2 | C1-O2-C3-C4 178°; O2-C3-C4-C5 52°; C3-C4-C5-C6 -179° | 0.99 |
| 3 | C1-O2-C3-C4 -179°; O2-C3-C4-C5 -58°; C3-C4-C5-C6 -64° | 1.40 |
| 4 | C1-O2-C3-C4 177°; O2-C3-C4-C5 50°; C3-C4-C5-C6 -173° | 1.43 |
| 5 | C1-O2-C3-C4 178°; O2-C3-C4-C5 168°; C3-C4-C5-C6 179° | 1.83 |

### COCC[C@@H]1[C@H](C)C[C@](F)(C#N)CC[C@@H]1Cl

| conformer | shape | ΔE (kcal/mol) |
| --- | --- | --- |
| 1 | C1-O2-C3-C4 -177°; O2-C3-C4-C5 64°; C3-C4-C5-C6 -127° | 0.00 |
| 2 | C1-O2-C3-C4 -179°; O2-C3-C4-C5 -51°; C3-C4-C5-C6 -64° | 1.01 |
| 3 | C1-O2-C3-C4 82°; O2-C3-C4-C5 84°; C3-C4-C5-C6 -68° | 1.21 |
| 4 | C1-O2-C3-C4 178°; O2-C3-C4-C5 171°; C3-C4-C5-C6 -168° | 1.58 |
| 5 | C1-O2-C3-C4 180°; O2-C3-C4-C5 -57°; C3-C4-C5-C6 -59° | 2.64 |

### COCC[C@@H]1CC[C@H](NC(=O)Nc2ccc(O)c(S(N)(=O)=O)c2)C1

| conformer | shape | ΔE (kcal/mol) |
| --- | --- | --- |
| 1 | C1-O2-C3-C4 180°; O2-C3-C4-C5 -60°; C3-C4-C5-C6 -61°; C7-C8-N9-C10 162°; C8-N9-C10-O11 10°; hydrogen bond O17-H···O22 1.85 Å | 0.00 |
| 2 | C1-O2-C3-C4 179°; O2-C3-C4-C5 64°; C3-C4-C5-C6 -72°; C7-C8-N9-C10 167°; C8-N9-C10-O11 -11°; hydrogen bond O17-H···O22 1.86 Å | 0.12 |
| 3 | C1-O2-C3-C4 -179°; O2-C3-C4-C5 -58°; C3-C4-C5-C6 -61°; C7-C8-N9-C10 67°; C8-N9-C10-O11 -174°; hydrogen bond O17-H···O22 1.76 Å | 0.54 |
| 4 | C1-O2-C3-C4 180°; O2-C3-C4-C5 69°; C3-C4-C5-C6 -71°; C7-C8-N9-C10 77°; C8-N9-C10-O11 8°; hydrogen bond O17-H···O21 1.78 Å | 0.72 |

### COCCCOc1ncnnc1C(=O)N[C@@H]1CCCCS1

| conformer | shape | ΔE (kcal/mol) |
| --- | --- | --- |
| 1 | C1-O2-C3-C4 -179°; O2-C3-C4-C5 -59°; C3-C4-C5-O6 -169°; C4-C5-O6-C7 -82°; C5-O6-C7-N8 0°; N15 on C16 axial | 0.00 |
| 2 | C1-O2-C3-C4 177°; O2-C3-C4-C5 -59°; C3-C4-C5-O6 -57°; C4-C5-O6-C7 180°; C5-O6-C7-N8 5°; N15 on C16 equatorial | 0.66 |
| 3 | C1-O2-C3-C4 78°; O2-C3-C4-C5 62°; C3-C4-C5-O6 63°; C4-C5-O6-C7 85°; C5-O6-C7-N8 8°; N15 on C16 equatorial | 0.80 |
| 4 | C1-O2-C3-C4 -90°; O2-C3-C4-C5 -84°; C3-C4-C5-O6 56°; C4-C5-O6-C7 -104°; C5-O6-C7-N8 -10°; N15 on C16 equatorial; hydrogen bond N15-H···O2 2.02 Å | 2.89 |
| 5 | C1-O2-C3-C4 -178°; O2-C3-C4-C5 66°; C3-C4-C5-O6 -73°; C4-C5-O6-C7 167°; C5-O6-C7-N8 9°; N15 on C16 axial; hydrogen bond N15-H···O2 2.08 Å | 3.66 |

### COCCN1C[C@@H](C)C[C@@](N)(Br)[C@@]1(F)OCCB(O)O

| conformer | shape | ΔE (kcal/mol) |
| --- | --- | --- |
| 1 | C1-O2-C3-C4 84°; O2-C3-C4-N5 -174°; C3-C4-N5-C6 91°; C9-C10-N11-H36 -73°; C10-C13-O15-C16 176°; C4 on N5 equatorial; C8 on C7 equatorial; N11 on C10 axial; Br12 on C10 equatorial; F14 on C13 equatorial; O15 on C13 axial; hydrogen bond O19-H···O15 2.12 Å | 0.00 |
| 2 | C1-O2-C3-C4 177°; O2-C3-C4-N5 -71°; C3-C4-N5-C6 -87°; C9-C10-N11-H36 178°; C10-C13-O15-C16 174°; C4 on N5 axial; C8 on C7 equatorial; N11 on C10 axial; Br12 on C10 equatorial; F14 on C13 equatorial; O15 on C13 axial | 0.89 |
| 3 | C1-O2-C3-C4 -64°; O2-C3-C4-N5 -164°; C3-C4-N5-C6 90°; C9-C10-N11-H36 -175°; C10-C13-O15-C16 -105°; C4 on N5 equatorial; C8 on C7 equatorial; N11 on C10 axial; Br12 on C10 equatorial; F14 on C13 equatorial; O15 on C13 axial | 3.92 |
| 4 | C1-O2-C3-C4 179°; O2-C3-C4-N5 -70°; C3-C4-N5-C6 -75°; C9-C10-N11-H36 -55°; C10-C13-O15-C16 105°; hydrogen bond N11-H···O20 2.21 Å | 7.77 |